# Calculated effects of one substituent (isolated molecules, 298.15 K, machine-learned potential, ±2 kJ/mol)

## Bond dissociation enthalpy

| substituent | molecule | product | bond dissociation enthalpy (kJ/mol) |
| --- | --- | --- | --- |
| methylthio | CSCC(N)(C#N)N(C)C | CSC[C](C#N)N(C)C + [NH2] | 288 |
| isopropenyl | C=C(C)CC(N)(C#N)N(C)C | C=C(C)C[C](C#N)N(C)C + [NH2] | 290 |
| H | CN(C)C(C)(N)C#N | C[C](C#N)N(C)C + [NH2] | 295 |
| 4-(trifluoromethyl)phenyl | CN(C)C(N)(C#N)Cc1ccc(C(F)(F)F)cc1 | CN(C)[C](C#N)Cc1ccc(C(F)(F)F)cc1 + [NH2] | 295 |
| acetamido | CC(=O)NCC(N)(C#N)N(C)C | CC(=O)NC[C](C#N)N(C)C + [NH2] | 296 |
| cyano | CN(C)C(N)(C#N)CC#N | CN(C)[C](C#N)CC#N + [NH2] | 298 |
| amino | CN(C)C(N)(C#N)CN | CN(C)[C](C#N)CN + [NH2] | 300 |

| substituent | molecule | product | bond dissociation enthalpy (kJ/mol) |
| --- | --- | --- | --- |
| tert-butyl | C#Cc1ccccc1C(C)(C)C | C#Cc1ccc[c]c1C(C)(C)C + [H] | 463 |
| cyclopropyl | C#Cc1ccccc1C1CC1 | C#Cc1ccc[c]c1C1CC1 + [H] | 467 |
| isopropyl | C#Cc1ccccc1C(C)C | C#Cc1ccc[c]c1C(C)C + [H] | 469 |
| dimethylamino | C#Cc1ccccc1N(C)C | C#Cc1ccc[c]c1N(C)C + [H] | 469 |
| vinyl | C#Cc1ccccc1C=C | C#Cc1ccc[c]c1C=C + [H] | 469 |
| ethyl | C#Cc1ccccc1CC | C#Cc1ccc[c]c1CC + [H] | 471 |
| aminomethyl | C#Cc1ccccc1CN | C#Cc1ccc[c]c1CN + [H] | 471 |
| methoxy | C#Cc1ccccc1OC | C#Cc1ccc[c]c1OC + [H] | 472 |
| methyl | C#Cc1ccccc1C | C#Cc1ccc[c]c1C + [H] | 472 |
| acetyl | C#Cc1ccccc1C(C)=O | C#Cc1ccc[c]c1C(C)=O + [H] | 472 |
| benzyl | C#Cc1ccccc1Cc1ccccc1 | C#Cc1ccc[c]c1Cc1ccccc1 + [H] | 472 |
| H | C#Cc1ccccc1 | C#Cc1c[c]ccc1 + [H] | 472 |
| phenyl | C#Cc1ccccc1-c1ccccc1 | C#Cc1ccc[c]c1-c1ccccc1 + [H] | 473 |
| hydroxymethyl | C#Cc1ccccc1CO | C#Cc1ccc[c]c1CO + [H] | 473 |
| amino | C#Cc1ccccc1N | C#Cc1ccc[c]c1N + [H] | 475 |
| mercapto | C#Cc1ccccc1S | C#Cc1ccc[c]c1S + [H] | 475 |
| acetamido | C#Cc1ccccc1NC(C)=O | C#Cc1ccc[c]c1NC(C)=O + [H] | 475 |
| methylthio | C#Cc1ccccc1SC | C#Cc1ccc[c]c1SC + [H] | 475 |
| carboxy | C#Cc1ccccc1C(=O)O | C#Cc1ccc[c]c1C(=O)O + [H] | 475 |
| methoxycarbonyl | C#Cc1ccccc1C(=O)OC | C#Cc1ccc[c]c1C(=O)OC + [H] | 475 |
| bromo | C#Cc1ccccc1Br | C#Cc1ccc[c]c1Br + [H] | 477 |
| ethynyl | C#Cc1ccccc1C#C | C#Cc1[c]cccc1C#C + [H] | 477 |
| trifluoromethyl | C#Cc1ccccc1C(F)(F)F | C#Cc1ccc[c]c1C(F)(F)F + [H] | 478 |
| chloro | C#Cc1ccccc1Cl | C#Cc1ccc[c]c1Cl + [H] | 479 |
| cyano | C#Cc1ccccc1C#N | C#Cc1ccc[c]c1C#N + [H] | 480 |
| acetoxy | C#Cc1ccccc1OC(C)=O | C#Cc1ccc[c]c1OC(C)=O + [H] | 481 |
| hydroxy | C#Cc1ccccc1O | C#Cc1ccc[c]c1O + [H] | 481 |
| carbamoyl | C#Cc1ccccc1C(N)=O | C#Cc1ccc[c]c1C(N)=O + [H] | 481 |
| formyl | C#Cc1ccccc1C=O | C#Cc1ccc[c]c1C=O + [H] | 482 |
| methylsulfonyl | C#Cc1ccccc1S(C)(=O)=O | C#Cc1ccc[c]c1S(C)(=O)=O + [H] | 482 |
| fluoro | C#Cc1ccccc1F | C#Cc1ccc[c]c1F + [H] | 483 |
| nitro | C#Cc1ccccc1[N+](=O)[O-] | C#Cc1ccc[c]c1[N+](=O)[O-] + [H] | 483 |

## Proton affinity

| substituent | molecule | product | proton affinity (kJ/mol) |
| --- | --- | --- | --- |
| cyano | N#CN1CCC(F)CC1 | N#C[NH+]1CCC(F)CC1 | 804 |
| nitro | O=[N+]([O-])N1CCC(F)CC1 | O=[N+]([O-])[NH+]1CCC(F)CC1 | 819 |
| trifluoromethyl | FC1CCN(C(F)(F)F)CC1 | FC1CC[NH+](C(F)(F)F)CC1 | 854 |
| fluoro | FC1CCN(F)CC1 | FC1CC[NH+](F)CC1 | 868 |
| ethynyl | C#CN1CCC(F)CC1 | C#C[NH+]1CCC(F)CC1 | 877 |
| chloro | FC1CCN(Cl)CC1 | FC1CC[NH+](Cl)CC1 | 881 |
| bromo | FC1CCN(Br)CC1 | FC1CC[NH+](Br)CC1 | 893 |
| mercapto | FC1CCN(S)CC1 | FC1CC[NH+](S)CC1 | 895 |
| hydroxy | ON1CCC(F)CC1 | O[NH+]1CCC(F)CC1 | 905 |
| methoxy | CON1CCC(F)CC1 | CO[NH+]1CCC(F)CC1 | 917 |
| methylthio | CSN1CCC(F)CC1 | CS[NH+]1CCC(F)CC1 | 918 |
| vinyl | C=CN1CCC(F)CC1 | C=C[NH+]1CCC(F)CC1 | 926 |
| amino | NN1CCC(F)CC1 | N[NH+]1CCC(F)CC1 | 932 |
| acetoxy | CC(=O)ON1CCC(F)CC1 | CC(=O)O[NH+]1CCC(F)CC1 | 933 |
| H | FC1CCNCC1 | FC1CC[NH2+]CC1 | 937 |
| acetamido | CC(=O)NN1CCC(F)CC1 | CC(=O)N[NH+]1CCC(F)CC1 | 939 |
| hydroxymethyl | OCN1CCC(F)CC1 | OC[NH+]1CCC(F)CC1 | 942 |
| dimethylamino | CN(C)N1CCC(F)CC1 | CN(C)[NH+]1CCC(F)CC1 | 951 |
| phenyl | FC1CCN(c2ccccc2)CC1 | FC1CC[NH+](c2ccccc2)CC1 | 952 |
| cyclopropyl | FC1CCN(C2CC2)CC1 | FC1CC[NH+](C2CC2)CC1 | 955 |
| methyl | CN1CCC(F)CC1 | C[NH+]1CCC(F)CC1 | 955 |
| ethyl | CCN1CCC(F)CC1 | CC[NH+]1CCC(F)CC1 | 965 |
| aminomethyl | NCN1CCC(F)CC1 | NC[NH+]1CCC(F)CC1 | 971 |
| benzyl | FC1CCN(Cc2ccccc2)CC1 | FC1CC[NH+](Cc2ccccc2)CC1 | 972 |
| isopropyl | CC(C)N1CCC(F)CC1 | CC(C)[NH+]1CCC(F)CC1 | 974 |
| tert-butyl | CC(C)(C)N1CCC(F)CC1 | CC(C)(C)[NH+]1CCC(F)CC1 | 982 |